Reaction thermochemistry (calculated, isolated molecules, 298.15 K, ±5 kJ/mol)

{"reaction": "CN(Cc1cncnc1)c1nsc(SC2CC(CN)C2(C)NN)n1 + O[N+](=O)[O-] = CN(Cc1cnc([N+](=O)[O-])nc1)c1nsc(SC2CC(CN)C2(C)NN)n1 + O", "type": "nitration of the aromatic ring with nitric acid", "delta_h_kj_per_mol": -92, "gibbs_energy_of_reaction_kj_per_mol": -89}
{"reaction": "CN(Cc1cncnc1)c1nsc(SC2CC(CN)C2(C)NN)n1 + ClCl = CN(Cc1cncnc1)c1nsc(SC2CC(CN)C2(CCl)NN)n1 + Cl", "type": "chlorination of a saturated carbon", "delta_h_kj_per_mol": -92, "gibbs_energy_of_reaction_kj_per_mol": -91}